Computed electron affinities of radicals (gas phase, 298.15 K, ±0.03 eV)

radical: anion, electron affinity (eV)
[CH2]C(=O)OCS(=O)(=O)NCc1ccccc1: [CH2-]C(=O)OCS(=O)(=O)NCc1ccccc1, 2.807
CC(=O)O[CH]S(=O)(=O)NCc1ccccc1: CC(=O)O[CH-]S(=O)(=O)NCc1ccccc1, 2.231
CC(=O)OCS(=O)(=O)[N]Cc1ccccc1: CC(=O)OCS(=O)(=O)[N-]Cc1ccccc1, 3.434